## Conformers of C#CCC/C(CN)=N/C, calculated (isolated molecules, atoms numbered as in the SMILES, hydrogens last, machine-learned potential, ±0.4 kJ/mol)

conformer: shape | relative energy (kJ/mol)
- 1: C2-C3-C4-C5 178°; C3-C4-C5-C6 -175°; C4-C5-C6-N7 102°; C5-C6-N7-H17 55° | 0.00
- 2: C2-C3-C4-C5 68°; C3-C4-C5-C6 -83°; C4-C5-C6-N7 110°; C5-C6-N7-H17 55° | 1.23
- 3: C2-C3-C4-C5 67°; C3-C4-C5-C6 -134°; C4-C5-C6-N7 74°; C5-C6-N7-H17 -59° | 3.07
- 4: C2-C3-C4-C5 -62°; C3-C4-C5-C6 105°; C4-C5-C6-N7 71°; C5-C6-N7-H17 71° | 3.61
- 5: C2-C3-C4-C5 -57°; C3-C4-C5-C6 -54°; C4-C5-C6-N7 108°; C5-C6-N7-H17 -173° | 6.18